**Reaction enthalpies from bond strengths, computed (isolated molecules, 298.15 K, bond dissociation enthalpies in kcal/mol, from a machine-learned potential, ±0.5 kcal/mol)**

CC(=O)CNCCl + Br → ClCNCBr + CC=O: ΔH 11.6 kcal/mol
  broken: C-C in CC(=O)CNCCl 78.4, Br-H in Br 87.2
  formed: C-Br in ClCNCBr 64.9, C-H in CC=O 89.1